## Calculated bond dissociation enthalpy by substituent (isolated molecules, 298.15 K, from a machine-learned potential, ±0.5 kcal/mol)

substituent      molecule              product                        bond dissociation enthalpy (kcal/mol)
chloro           NCN1CCC(Cl)CC1        NCN1[CH]CC(Cl)CC1 + [H]        91.5
methyl           CC1CCN(CN)CC1         CC1C[CH]N(CN)CC1 + [H]         91.5
tert-butyl       CC(C)(C)C1CCN(CN)CC1  CC(C)(C)C1C[CH]N(CN)CC1 + [H]  91.5
methylthio       CSC1CCN(CN)CC1        CSC1C[CH]N(CN)CC1 + [H]        91.9
carboxy          NCN1CCC(C(=O)O)CC1    NCN1[CH]CC(C(=O)O)CC1 + [H]    92.0
vinyl            C=CC1CCN(CN)CC1       C=CC1C[CH]N(CN)CC1 + [H]       92.1
dimethylamino    CN(C)C1CCN(CN)CC1     CN(C)C1C[CH]N(CN)CC1 + [H]     92.1
phenyl           NCN1CCC(c2ccccc2)CC1  NCN1[CH]CC(c2ccccc2)CC1 + [H]  92.1
hydroxymethyl    NCN1CCC(CO)CC1        NCN1[CH]CC(CO)CC1 + [H]        92.1
formyl           NCN1CCC(C=O)CC1       NCN1[CH]CC(C=O)CC1 + [H]       92.3
trifluoromethyl  NCN1CCC(C(F)(F)F)CC1  NCN1[CH]CC(C(F)(F)F)CC1 + [H]  92.4
acetamido        CC(=O)NC1CCN(CN)CC1   CC(=O)NC1C[CH]N(CN)CC1 + [H]   94.7

substituent      molecule               product                         bond dissociation enthalpy (kcal/mol)
isopropyl        CSN1CCN(C(C)C)CC1      CSN1C[CH]N(C(C)C)CC1 + [H]      92.4
benzyl           CSN1CCN(Cc2ccccc2)CC1  CSN1C[CH]N(Cc2ccccc2)CC1 + [H]  92.4
H                CSN1CCNCC1             CSN1C[CH]NCC1 + [H]             93.3
aminomethyl      CSN1CCN(CN)CC1         CSN1C[CH]N(CN)CC1 + [H]         93.4
ethyl            CCN1CCN(SC)CC1         CCN1[CH]CN(SC)CC1 + [H]         93.5
dimethylamino    CSN1CCN(N(C)C)CC1      CSN1C[CH]N(N(C)C)CC1 + [H]      93.6
formyl           CSN1CCN(C=O)CC1        CSN1C[CH]N(C=O)CC1 + [H]        94.7
ethynyl          C#CN1CCN(SC)CC1        C#CN1[CH]CN(SC)CC1 + [H]        94.8
carboxy          CSN1CCN(C(=O)O)CC1     CSN1C[CH]N(C(=O)O)CC1 + [H]     95.3
carbamoyl        CSN1CCN(C(N)=O)CC1     CSN1C[CH]N(C(N)=O)CC1 + [H]     95.5
acetoxy          CSN1CCN(OC(C)=O)CC1    CSN1C[CH]N(OC(C)=O)CC1 + [H]    97.2
trifluoromethyl  CSN1CCN(C(F)(F)F)CC1   CSN1C[CH]N(C(F)(F)F)CC1 + [H]   97.5

substituent     molecule           product                    bond dissociation enthalpy (kcal/mol)
methylsulfinyl  CCCCS(C)=O         CC[CH]CS(C)=O + [H]        97.0
methylthio      CCCCSC             CC[CH]CSC + [H]            97.5
aminomethyl     CCCCCN             CC[CH]CCN + [H]            98.6
H               CCCC (butane)      C[CH]CC + [H]              98.7
allyl           C=CCCCCC           C=CCC[CH]CC + [H]          98.9
carboxymethyl   CCCCCC(=O)O        CC[CH]CCC(=O)O + [H]       99.1
vinyl           C=CCCCC            C=CC[CH]CC + [H]           99.3
chloromethyl    CCCCCCl            CC[CH]CCCl + [H]           99.3
carboxy         CCCCC(=O)O         CC[CH]CC(=O)O + [H]        99.4
hydroxy         CCCCO (1-butanol)  CC[CH]CO + [H]             99.4
nitro           CCCC[N+](=O)[O-]   CC[CH]C[N+](=O)[O-] + [H]  99.5
fluoro          CCCCF              CC[CH]CF + [H]             99.9